**Bonds broken and formed (computed, isolated molecules, 298.15 K, bond dissociation enthalpies in kcal/mol, from a machine-learned potential, ±0.5 kcal/mol)**

CCC1CCN(F)CC1 + C -> CF + CCC1CCNCC1; broken F-N in CCC1CCN(F)CC1 72.5, C-H in C 104.7; formed F-C in CF 110.3, N-H in CCC1CCNCC1 95.2; ΔH 177.2 - 205.5 = -28.3 kcal/mol

Cc1csc(Cl)n1 + Cl -> ClCc1csc(Cl)n1 + [H][H]; broken C-H in Cc1csc(Cl)n1 90.5, Cl-H in Cl 103.0; formed C-Cl in ClCc1csc(Cl)n1 70.7, H-H in [H][H] 104.1; ΔH 193.5 - 174.8 = 18.7 kcal/mol

CNC(=O)C(N)c1ccc(N)cc1 + C -> CC(N)c1ccc(N)cc1 + CNC=O; broken C-C in CNC(=O)C(N)c1ccc(N)cc1 71.2, C-H in C 104.7; formed C-C in CC(N)c1ccc(N)cc1 72.2, C-H in CNC=O 94.2; ΔH 175.9 - 166.4 = 9.5 kcal/mol

COCNCCc1ccccc1 + CCl -> C + COCNCC(Cl)c1ccccc1; broken H-C in COCNCCc1ccccc1 88.4, C-Cl in CCl 83.6; formed H-C in C 104.7, C-Cl in COCNCC(Cl)c1ccccc1 74.1; ΔH 172.0 - 178.8 = -6.8 kcal/mol